**Computed bond dissociation enthalpies (isolated molecules, 298.15 K, ±1.8 kJ/mol)**

**CCC#CCCC**

| bond | radicals formed | bond dissociation enthalpy (kJ/mol) |
| --- | --- | --- |
| C-C | [CH2]C#CCC + ethyl radical ([CH2]C) | 325 |
| C-C | methyl radical ([CH3]) + [CH2]C#CCCC | 327 |
| C-H | C[CH]C#CCCC + hydrogen atom ([H]) | 369 |
| C-H | CCC#C[CH]CC + hydrogen atom ([H]) | 373 |
| C-C | [CH2]CC#CCC + methyl radical ([CH3]) | 379 |
| C-H | C[CH]CC#CCC + hydrogen atom ([H]) | 417 |
| C-H | [CH2]CCC#CCC + hydrogen atom ([H]) | 425 |
| C-H | [CH2]CC#CCCC + hydrogen atom ([H]) | 428 |
| C-C | ethyl radical ([CH2]C) + [C]#CCCC | 517 |
| C-C | [C]#CCC + [CH2]CC | 520 |

**[N-]=[N+]=NCC1CO1**

| bond | radicals formed | bond dissociation enthalpy (kJ/mol) |
| --- | --- | --- |
| C-N | [N]=[N+]=[N-] + [CH2]C1CO1 | 291 |
| C-C | [CH2]N=[N+]=[N-] + [CH]1CO1 | 366 |
| C-H | [N-]=[N+]=N[CH]C1CO1 + hydrogen atom ([H]) | 375 |
| C-H | [N-]=[N+]=NC[C]1CO1 + hydrogen atom ([H]) | 429 |
| C-H | [N-]=[N+]=NCC1[CH]O1 + hydrogen atom ([H]) | 436 |